Calculated bonds broken and formed (isolated molecules, 298.15 K, bond dissociation enthalpies in kJ/mol, machine-learned potential, ±2 kJ/mol):

OCCC(Br)CCc1ccccc1 + O (water) -> OCCc1ccccc1 ((2-hydroxyethyl)benzene) + OCCCBr; broken C-C in OCCC(Br)CCc1ccccc1 382.2, O-H in O (water) 496.4; formed C-O in OCCc1ccccc1 ((2-hydroxyethyl)benzene) 400.5, C-H in OCCCBr 416.2; ΔH 878.6 - 816.7 = 61.9 kJ/mol